## Proton affinities (calculated, gas phase, 298.15 K, from a machine-learned potential, ±0.5 kcal/mol)

### O=C1OCCC1B(O)O

ion formed	atom	proton affinity (kcal/mol)
OB(O)C1CCOC1=[OH+]	O	204.3

### O=C1OCCC1C(F)F

ion formed	atom	proton affinity (kcal/mol)
[OH+]=C1OCCC1C(F)F	O	195.1
O=C1[OH+]CCC1C(F)F	O	175.5

### O=C1OCCC1CCl

ion formed	atom	proton affinity (kcal/mol)
[OH+]=C1OCCC1CCl	O	200.1
O=C1[OH+]CCC1CCl	O	180.2